# Enthalpies of homolysis, calculated (gas phase, 298.15 K, from a machine-learned potential, ±0.5 kcal/mol)

## O=CCC(=O)CC(=O)O

bond: radicals formed | enthalpy of homolysis (kcal/mol)
O-H: [O]C(=O)CC(=O)CC=O + hydrogen atom, [H] | 111.0
C-O: O=[C]CC(=O)CC=O + hydroxyl radical, [OH] | 109.4
C-H: O=CCC(=O)[CH]C(=O)O + hydrogen atom, [H] | 93.1
C-H: O=C[CH]C(=O)CC(=O)O + hydrogen atom, [H] | 90.4
C-H: O=[C]CC(=O)CC(=O)O + hydrogen atom, [H] | 89.5
C-C: [CH2]C(=O)CC=O + O=[C]O | 85.8
C-C: O=[C]CC=O + [CH2]C(=O)O | 79.8
C-C: [CH2]C=O + O=[C]CC(=O)O | 77.4
C-C: formyl radical, [CH]=O + [CH2]C(=O)CC(=O)O | 77.1

## C1CNC2CSOC2C1

C-H: [CH]1CNC2CSOC2C1 + hydrogen atom, [H] | 99.9
C-H: [CH]1CCNC2CSOC12 + hydrogen atom, [H] | 99.2
N-H: C1C[N]C2CSOC2C1 + hydrogen atom, [H] | 96.4
C-H: C1CNC2CSO[C]2C1 + hydrogen atom, [H] | 95.2
C-H: [CH]1CCC2OSCC2N1 + hydrogen atom, [H] | 93.7
C-H: C1CN[C]2CSOC2C1 + hydrogen atom, [H] | 92.1
C-H: [CH]1SOC2CCCNC12 + hydrogen atom, [H] | 91.0

## O=Cn1nnnc1NO

C-H: O=[C]n1nnnc1NO + hydrogen atom, [H] | 99.4
C-N: O=Cn1[c]nnn1 + [NH]O | 95.9
N-H: O=Cn1nnnc1[N]O + hydrogen atom, [H] | 83.6
C-N: formyl radical, [CH]=O + ONC1=NN=N[N]1 | 81.1
O-H: [O]Nc1nnnn1C=O + hydrogen atom, [H] | 80.4
N-O: [NH]c1nnnn1C=O + hydroxyl radical, [OH] | 55.4

## C=C(C)C1OC1S

C-H: [CH]=C(C)C1OC1S + hydrogen atom, [H] | 112.8
C-C: C=[C]C + SC1[CH]O1 | 105.5
C-C: C=[C]C1OC1S + methyl radical, [CH3] | 101.0
C-H: C=C(C)C1O[C]1S + hydrogen atom, [H] | 101.0
C-H: C=C(C)[C]1OC1S + hydrogen atom, [H] | 94.7
C-H: [CH2]C(=C)C1OC1S + hydrogen atom, [H] | 89.0
S-H: C=C(C)C1OC1[S] + hydrogen atom, [H] | 86.0
C-S: C=C(C)C1[CH]O1 + sulfanyl radical, [SH] | 81.1